# Reaction energies, calculated (isolated molecules, 298.15 K, machine-learned potential, ±0.6 kcal/mol)

reaction: reaction enthalpy (kcal/mol), ΔG (kcal/mol)
CC#CNCC(=O)O + CN -> CC#CNCC(=O)NC + O: -8.2, -7.4
CN=CCS(C)=O + ClCl -> CS(=O)CC=NCCl + Cl: -27.9, -27.3
N#CC1C2CCCNC12 + ClCl -> N#CC1C2CCC(Cl)NC12 + Cl: -35.7, -35.2
C1=C(C2CC2)CC1 + [H][H] -> CCCC1=CCC1: -36.0, -28.2
CC(C)(Br)CS + ClCl -> CC(C)(Br)C(S)Cl + Cl: -26.0, -25.2
c1nsc2c1CCC2 + ClCl -> ClC1Cc2cnsc2C1 + Cl: -30.0, -29.5